Calculated reaction enthalpies from bond strengths (isolated molecules, 298.15 K, bond dissociation enthalpies in kJ/mol, ±2 kJ/mol)

COCOC(=O)C(O)C(F)(F)F + water, O -> methyl hydroperoxide, COO + COC(=O)C(O)C(F)(F)F
Broken: O-C in COCOC(=O)C(O)C(F)(F)F 378.3, O-H in water, O 496.4
Formed: O-O in methyl hydroperoxide, COO 184.3, C-H in COC(=O)C(O)C(F)(F)F 421.1
ΔH = 874.7 - 605.4 = 269.3 kJ/mol